Computed electron affinities of radicals (isolated molecules, 298.15 K, machine-learned potential, ±0.02 eV):

| radical | anion | electron affinity (eV) |
| --- | --- | --- |
| COP(=O)(CC=CCC[O])OC | COP(=O)(CC=CCC[O-])OC | 2.435 |
| COP(=O)(OC)OCC=CC[NH] | COP(=O)(OC)OCC=CC[NH-] | 1.355 |
| COP(=O)(OC)OCC=C[CH]S(C)(=O)=O | COP(=O)(OC)OCC=C[CH-]S(C)(=O)=O | 2.492 |
| [CH2]S(=O)(=O)CC=CCOP(=O)(OC)OC | [CH2-]S(=O)(=O)CC=CCOP(=O)(OC)OC | 2.500 |